**Isomers, calculated (isolated molecules, 298.15 K)**

C12H20N2 (±0.03 eV)

isomer: enthalpy above the lowest of these (eV)
C#CN1CC[C@]2(CC)NC[C@@H]2[C@@H]1CC: 3.209
C#CN1CCC[C@H](C[C@@H]2CCCN2)C1: 2.627
CN(C)CCc1cccc(N(C)C)c1: 1.271
CN(C)C[C@H](CN)Cc1ccccc1: 0.912
CC(C)(C)c1ccc(C(C)(C)C)nn1: 0.877
CN(C)C[C@H](N)CCc1ccccc1: 0.807
CC(C)(C)c1cccc(NCCN)c1: 0.300
CCc1cnc([C@H](C)CC(C)C)cn1: 0.212
CC(C)[C@H](CN)Cc1ccc(N)cc1: 0.180
CC(C)[C@H]1CCCCCc2nc[nH]c21: 0.063
CC(C)(C)C[C@H](N)c1ccc(N)cc1: 0.033
CC(C)(C)c1cnc(C(C)(C)C)nc1: 0.000

C9H10O2 (±0.009 eV)

C#C[C@H]1CCC(=O)[C@@H](C=O)C1: 0.045
C#C[C@H]1CCC(=O)[C@H](C=O)C1: 0.000

C10H18N2O (±0.02 eV)

C=C[C@H](N/C=C\CC(C)=O)N(C)C: 2.869
CN(C)[C@H]1CCC[C@@H](/C=C/C=O)N1: 2.373
O=C(CC1CCCC1)N1CCCN1: 1.839
C=C[C@H](N/C=C\NC(C)=O)C(C)C: 1.820
C1C[C@H]2NCN[C@H]3COCC[C@]23C1: 1.729
C1CN[C@H]2[C@H](C1)CO[C@@H]1NCC[C@H]21: 1.658
C=C[C@H](N/C=C\C(N)=O)C(C)(C)C: 1.273
C=C[C@H]1C[C@@H](C(N)=O)CC[C@@H]1CN: 0.977
CC(=O)N[C@]12CCC[C@H]1CCNC2: 0.668
CC(=O)N[C@]12CCC[C@H]1CNCC2: 0.660
NC(=O)[C@H]1CC[C@@H]2CCCN[C@H]2C1: 0.258
NC(=O)N1CC[C@H]2CCCC[C@@H]2C1: 0.000

C7H14NO2P (±0.009 eV)

COC/C=N\C(=O)CP(C)C: 0.013
COC/C=N/C(=O)CP(C)C: 0.000